Enthalpies of isomers of C12H16N2O4S (computed, gas phase, 298.15 K, machine-learned potential, ±1.2 kJ/mol):

| isomer | relative enthalpy (kJ/mol) |
| --- | --- |
| Cc1ncc(C(=O)O[C@H](/C=N/O)CS)cc1CCO | 0.7 |
| Cc1ncc(C(=O)O[C@H](/C=N\O)CS)cc1CCO | 0.0 |